Reaction enthalpies from bond strengths, computed (isolated molecules, 298.15 K, bond dissociation enthalpies in kJ/mol, ±2 kJ/mol)

CCC(=O)NC + ammonia, N -> CNC(=O)C(C)N + hydrogen, [H][H]; broken C-H in CCC(=O)NC 390.6, N-H in ammonia, N 448.6; formed C-N in CNC(=O)C(C)N 344.8, H-H in hydrogen, [H][H] 435.4; ΔH 839.2 - 780.2 = 59.0 kJ/mol

CCC(=O)NCC(=O)OC + hydrogen chloride, Cl -> CCC(=O)Cl + COC(=O)CN; broken C-N in CCC(=O)NCC(=O)OC 404.3, Cl-H in hydrogen chloride, Cl 431.1; formed C-Cl in CCC(=O)Cl 354.6, N-H in COC(=O)CN 420.9; ΔH 835.4 - 775.5 = 59.9 kJ/mol